**Enthalpies of isomers, computed (isolated molecules, 298.15 K, from a machine-learned potential, ±0.2 kcal/mol)**

**C8H13O4P**

isomer                    enthalpy above the lowest of these (kcal/mol)
CP(C)/C=C\C(=O)OCCC(=O)O  1.1
CP(C)/C=C/C(=O)OCCC(=O)O  0.0

**C12H13NO**

isomer                        enthalpy above the lowest of these (kcal/mol)
C=C[C@@H](C#CC)N/C=C/c1ccco1  1.0
C=C[C@@H](C#CC)N/C=C\c1ccco1  0.0

**C4H8BNO4**

isomer                       enthalpy above the lowest of these (kcal/mol)
O=C1N[C@@H](B(O)O)[C@H]1CO   0.0
O=C1N[C@@H](B(O)O)[C@@H]1CO  1.1

**C14H18Cl2N4O2**

isomer                                                         enthalpy above the lowest of these (kcal/mol)
O=C(N[C@@H]1C[C@@H]2CO[C@@H]3CCNC[C@@]23C1)c1nc(Cl)c(Cl)[nH]1  2.8
O=C(N[C@@H]1C[C@H]2CO[C@@H]3CCNC[C@@]23C1)c1nc(Cl)c(Cl)[nH]1   37.5
O=C(N[C@@H]1C[C@@H]2CO[C@@H]3CCNC[C@]23C1)c1nc(Cl)c(Cl)[nH]1   15.9
O=C(N[C@@H]1C[C@H]2CO[C@@H]3CCNC[C@]23C1)c1nc(Cl)c(Cl)[nH]1    0.0